Conformers of C=C(C)[C@H]1C[C@H]1c1ccc(N)cc1 (calculated, gas phase, atoms numbered as in the SMILES, hydrogens last, ±0.1 kcal/mol):

| conformer | shape | energy above the lowest (kcal/mol) |
| --- | --- | --- |
| 1 | C1-C2-C4-C5 29°; C5-C6-C7-C8 11°; C9-C10-N11-H25 -27° | 0.00 |
| 2 | C1-C2-C4-C5 30°; C5-C6-C7-C8 -172°; C9-C10-N11-H25 -156° | 0.02 |
| 3 | C1-C2-C4-C5 -116°; C5-C6-C7-C8 -166°; C9-C10-N11-H25 -28° | 2.29 |